Bonds broken and formed (computed, gas phase, 298.15 K, bond dissociation enthalpies in kcal/mol, from a machine-learned potential, ±0.6 kcal/mol)

O=Cc1ccc2ccoc2c1 + ClCl (chlorine) -> O=Cc1cc(Cl)c2ccoc2c1 + Cl (hydrogen chloride)
Broken: C-H in O=Cc1ccc2ccoc2c1 113.6, Cl-Cl in ClCl (chlorine) 57.8
Formed: C-Cl in O=Cc1cc(Cl)c2ccoc2c1 97.4, H-Cl in Cl (hydrogen chloride) 103.0
ΔH = 171.4 - 200.4 = -29.0 kcal/mol